Enthalpies of homolysis, computed (gas phase, 298.15 K, some bonds left out, ±2 kJ/mol)

CS(=O)(=O)CCCS:

{"bond": "C-S", "radicals_formed": "[CH3] (methyl radical) + O=[S](=O)CCCS", "enthalpy_of_homolysis_kj_per_mol": 300.4}
{"bond": "C-S", "radicals_formed": "C[S](=O)=O + [CH2]CCS", "enthalpy_of_homolysis_kj_per_mol": 306.0}
{"bond": "C-S", "radicals_formed": "[CH2]CCS(C)(=O)=O + [SH] (sulfanyl radical)", "enthalpy_of_homolysis_kj_per_mol": 318.2}
{"bond": "C-C", "radicals_formed": "[CH2]CS(C)(=O)=O + [CH2]S", "enthalpy_of_homolysis_kj_per_mol": 349.7}
{"bond": "S-H", "radicals_formed": "CS(=O)(=O)CCC[S] + [H] (hydrogen atom)", "enthalpy_of_homolysis_kj_per_mol": 367.0}
{"bond": "C-C", "radicals_formed": "[CH2]S(C)(=O)=O + [CH2]CS", "enthalpy_of_homolysis_kj_per_mol": 388.5}
{"bond": "C-H", "radicals_formed": "CS(=O)(=O)CC[CH]S + [H] (hydrogen atom)", "enthalpy_of_homolysis_kj_per_mol": 397.0}
{"bond": "C-H", "radicals_formed": "CS(=O)(=O)C[CH]CS + [H] (hydrogen atom)", "enthalpy_of_homolysis_kj_per_mol": 409.7}
{"bond": "C-H", "radicals_formed": "CS(=O)(=O)[CH]CCS + [H] (hydrogen atom)", "enthalpy_of_homolysis_kj_per_mol": 421.2}
{"bond": "C-H", "radicals_formed": "[CH2]S(=O)(=O)CCCS + [H] (hydrogen atom)", "enthalpy_of_homolysis_kj_per_mol": 438.5}

O=C(OCBr)c1cccc(Cc2ccccc2)c1:

{"bond": "C-Br", "radicals_formed": "[CH2]OC(=O)c1cccc(Cc2ccccc2)c1 + [Br] (bromine atom)", "enthalpy_of_homolysis_kj_per_mol": 283.6}
{"bond": "C-H", "radicals_formed": "O=C(OCBr)c1cccc([CH]c2ccccc2)c1 + [H] (hydrogen atom)", "enthalpy_of_homolysis_kj_per_mol": 347.8}
{"bond": "C-O", "radicals_formed": "[O]C(=O)c1cccc(Cc2ccccc2)c1 + [CH2]Br", "enthalpy_of_homolysis_kj_per_mol": 362.0}
{"bond": "C-C", "radicals_formed": "[CH2]c1cccc(C(=O)OCBr)c1 + [c]1ccccc1 (phenyl radical)", "enthalpy_of_homolysis_kj_per_mol": 380.7}
{"bond": "C-C", "radicals_formed": "O=C(OCBr)c1c[c]ccc1 + [CH2]c1ccccc1 (benzyl radical)", "enthalpy_of_homolysis_kj_per_mol": 382.0}
{"bond": "C-O", "radicals_formed": "O=[C]c1cccc(Cc2ccccc2)c1 + [O]CBr", "enthalpy_of_homolysis_kj_per_mol": 404.8}
{"bond": "C-H", "radicals_formed": "O=C(O[CH]Br)c1cccc(Cc2ccccc2)c1 + [H] (hydrogen atom)", "enthalpy_of_homolysis_kj_per_mol": 414.9}
{"bond": "C-C", "radicals_formed": "O=[C]OCBr + [c]1cccc(Cc2ccccc2)c1", "enthalpy_of_homolysis_kj_per_mol": 456.0}
{"bond": "C-H", "radicals_formed": "O=C(OCBr)c1cccc(Cc2c[c]ccc2)c1 + [H] (hydrogen atom)", "enthalpy_of_homolysis_kj_per_mol": 471.0}
{"bond": "C-H", "radicals_formed": "O=C(OCBr)c1cccc(Cc2[c]cccc2)c1 + [H] (hydrogen atom)", "enthalpy_of_homolysis_kj_per_mol": 471.0}
{"bond": "C-H", "radicals_formed": "O=C(OCBr)c1cc[c]c(Cc2ccccc2)c1 + [H] (hydrogen atom)", "enthalpy_of_homolysis_kj_per_mol": 471.5}
{"bond": "C-H", "radicals_formed": "O=C(OCBr)c1c[c]cc(Cc2ccccc2)c1 + [H] (hydrogen atom)", "enthalpy_of_homolysis_kj_per_mol": 472.5}
{"bond": "C-H", "radicals_formed": "O=C(OCBr)c1cccc(Cc2cc[c]cc2)c1 + [H] (hydrogen atom)", "enthalpy_of_homolysis_kj_per_mol": 472.6}
{"bond": "C-H", "radicals_formed": "O=C(OCBr)c1[c]ccc(Cc2ccccc2)c1 + [H] (hydrogen atom)", "enthalpy_of_homolysis_kj_per_mol": 477.0}
{"bond": "C-H", "radicals_formed": "O=C(OCBr)c1[c]c(Cc2ccccc2)ccc1 + [H] (hydrogen atom)", "enthalpy_of_homolysis_kj_per_mol": 477.7}

CC(=C=O)N(C)C:

{"bond": "C-N", "radicals_formed": "C[N]C(C)=C=O + [CH3] (methyl radical)", "enthalpy_of_homolysis_kj_per_mol": 255.9}
{"bond": "C-C", "radicals_formed": "[CH3] (methyl radical) + CN(C)[C]=C=O", "enthalpy_of_homolysis_kj_per_mol": 302.1}
{"bond": "C-N", "radicals_formed": "C[C]=C=O + C[N]C", "enthalpy_of_homolysis_kj_per_mol": 316.0}
{"bond": "C-H", "radicals_formed": "[CH2]C(=C=O)N(C)C + [H] (hydrogen atom)", "enthalpy_of_homolysis_kj_per_mol": 340.0}
{"bond": "C-H", "radicals_formed": "[CH2]N(C)C(C)=C=O + [H] (hydrogen atom)", "enthalpy_of_homolysis_kj_per_mol": 385.9}

OOC1CCCC(O)C1:

{"bond": "O-O", "radicals_formed": "[OH] (hydroxyl radical) + [O]C1CCCC(O)C1", "enthalpy_of_homolysis_kj_per_mol": 186.1}
{"bond": "C-O", "radicals_formed": "[O]O + OC1C[CH]CCC1", "enthalpy_of_homolysis_kj_per_mol": 301.6}
{"bond": "O-H", "radicals_formed": "[O]OC1CCCC(O)C1 + [H] (hydrogen atom)", "enthalpy_of_homolysis_kj_per_mol": 358.1}
{"bond": "C-H", "radicals_formed": "OOC1CCC[C](O)C1 + [H] (hydrogen atom)", "enthalpy_of_homolysis_kj_per_mol": 397.1}
{"bond": "C-O", "radicals_formed": "OOC1C[CH]CCC1 + [OH] (hydroxyl radical)", "enthalpy_of_homolysis_kj_per_mol": 402.5}
{"bond": "C-H", "radicals_formed": "OOC1CC[CH]C(O)C1 + [H] (hydrogen atom)", "enthalpy_of_homolysis_kj_per_mol": 414.7}
{"bond": "C-H", "radicals_formed": "OOC1C[CH]CC(O)C1 + [H] (hydrogen atom)", "enthalpy_of_homolysis_kj_per_mol": 415.3}
{"bond": "C-H", "radicals_formed": "OOC1[CH]CCC(O)C1 + [H] (hydrogen atom)", "enthalpy_of_homolysis_kj_per_mol": 416.9}
{"bond": "C-H", "radicals_formed": "OOC1[CH]C(O)CCC1 + [H] (hydrogen atom)", "enthalpy_of_homolysis_kj_per_mol": 423.8}
{"bond": "O-H", "radicals_formed": "[O]C1CCCC(OO)C1 + [H] (hydrogen atom)", "enthalpy_of_homolysis_kj_per_mol": 439.8}

CC(=O)C1CCC(=O)C(O)C1:

{"bond": "C-H", "radicals_formed": "CC(=O)C1CCC(=O)[C](O)C1 + [H] (hydrogen atom)", "enthalpy_of_homolysis_kj_per_mol": 328.7}
{"bond": "C-C", "radicals_formed": "C[C]=O (acetyl radical) + O=C1CC[CH]CC1O", "enthalpy_of_homolysis_kj_per_mol": 344.0}
{"bond": "C-C", "radicals_formed": "[CH3] (methyl radical) + O=[C]C1CCC(=O)C(O)C1", "enthalpy_of_homolysis_kj_per_mol": 354.6}
{"bond": "C-H", "radicals_formed": "CC(=O)[C]1CCC(=O)C(O)C1 + [H] (hydrogen atom)", "enthalpy_of_homolysis_kj_per_mol": 376.0}
{"bond": "C-O", "radicals_formed": "CC(=O)C1C[CH]C(=O)CC1 + [OH] (hydroxyl radical)", "enthalpy_of_homolysis_kj_per_mol": 382.4}
{"bond": "C-H", "radicals_formed": "CC(=O)C1C[CH]C(=O)C(O)C1 + [H] (hydrogen atom)", "enthalpy_of_homolysis_kj_per_mol": 387.0}
{"bond": "C-H", "radicals_formed": "[CH2]C(=O)C1CCC(=O)C(O)C1 + [H] (hydrogen atom)", "enthalpy_of_homolysis_kj_per_mol": 403.1}
{"bond": "C-H", "radicals_formed": "CC(=O)C1[CH]C(O)C(=O)CC1 + [H] (hydrogen atom)", "enthalpy_of_homolysis_kj_per_mol": 415.6}
{"bond": "C-H", "radicals_formed": "CC(=O)C1[CH]CC(=O)C(O)C1 + [H] (hydrogen atom)", "enthalpy_of_homolysis_kj_per_mol": 418.2}
{"bond": "O-H", "radicals_formed": "CC(=O)C1CCC(=O)C([O])C1 + [H] (hydrogen atom)", "enthalpy_of_homolysis_kj_per_mol": 447.5}

CC(=O)C1CCC(C(=O)O)CC1:

{"bond": "C-C", "radicals_formed": "C[C]=O (acetyl radical) + O=C(O)C1CC[CH]CC1", "enthalpy_of_homolysis_kj_per_mol": 344.9}
{"bond": "C-C", "radicals_formed": "[CH3] (methyl radical) + O=[C]C1CCC(C(=O)O)CC1", "enthalpy_of_homolysis_kj_per_mol": 352.2}
{"bond": "C-H", "radicals_formed": "CC(=O)[C]1CCC(C(=O)O)CC1 + [H] (hydrogen atom)", "enthalpy_of_homolysis_kj_per_mol": 373.3}
{"bond": "C-H", "radicals_formed": "CC(=O)C1CC[C](C(=O)O)CC1 + [H] (hydrogen atom)", "enthalpy_of_homolysis_kj_per_mol": 381.8}
{"bond": "C-C", "radicals_formed": "CC(=O)C1CC[CH]CC1 + O=[C]O", "enthalpy_of_homolysis_kj_per_mol": 385.2}
{"bond": "C-H", "radicals_formed": "[CH2]C(=O)C1CCC(C(=O)O)CC1 + [H] (hydrogen atom)", "enthalpy_of_homolysis_kj_per_mol": 404.0}
{"bond": "C-H", "radicals_formed": "CC(=O)C1[CH]CC(C(=O)O)CC1 + [H] (hydrogen atom)", "enthalpy_of_homolysis_kj_per_mol": 416.7}
{"bond": "C-H", "radicals_formed": "CC(=O)C1C[CH]C(C(=O)O)CC1 + [H] (hydrogen atom)", "enthalpy_of_homolysis_kj_per_mol": 417.0}
{"bond": "C-O", "radicals_formed": "CC(=O)C1CCC([C]=O)CC1 + [OH] (hydroxyl radical)", "enthalpy_of_homolysis_kj_per_mol": 457.1}
{"bond": "O-H", "radicals_formed": "CC(=O)C1CCC(C([O])=O)CC1 + [H] (hydrogen atom)", "enthalpy_of_homolysis_kj_per_mol": 458.3}

O=Cc1ncccc1C(F)(F)F:

{"bond": "C-C", "radicals_formed": "[CH]=O (formyl radical) + FC(F)(F)c1[c]nccc1", "enthalpy_of_homolysis_kj_per_mol": 372.5}
{"bond": "C-H", "radicals_formed": "O=[C]c1ncccc1C(F)(F)F + [H] (hydrogen atom)", "enthalpy_of_homolysis_kj_per_mol": 384.3}
{"bond": "C-C", "radicals_formed": "O=Cc1[c]cccn1 + F[C](F)F", "enthalpy_of_homolysis_kj_per_mol": 443.1}
{"bond": "C-H", "radicals_formed": "O=Cc1n[c]ccc1C(F)(F)F + [H] (hydrogen atom)", "enthalpy_of_homolysis_kj_per_mol": 454.0}
{"bond": "C-H", "radicals_formed": "O=Cc1ncc[c]c1C(F)(F)F + [H] (hydrogen atom)", "enthalpy_of_homolysis_kj_per_mol": 475.9}
{"bond": "C-H", "radicals_formed": "O=Cc1nc[c]cc1C(F)(F)F + [H] (hydrogen atom)", "enthalpy_of_homolysis_kj_per_mol": 477.8}
{"bond": "C-F", "radicals_formed": "O=Cc1ncccc1[C](F)F + [F] (fluorine atom)", "enthalpy_of_homolysis_kj_per_mol": 493.2}

CCOC(=O)c1cccc(C(C)C)c1:

{"bond": "C-C", "radicals_formed": "C[CH]c1cccc(C(=O)OCC)c1 + [CH3] (methyl radical)", "enthalpy_of_homolysis_kj_per_mol": 322.5}
{"bond": "C-H", "radicals_formed": "CCOC(=O)c1cccc([C](C)C)c1 + [H] (hydrogen atom)", "enthalpy_of_homolysis_kj_per_mol": 364.8}
{"bond": "C-O", "radicals_formed": "[CH2]C (ethyl radical) + CC(C)c1cccc(C([O])=O)c1", "enthalpy_of_homolysis_kj_per_mol": 373.7}
{"bond": "C-C", "radicals_formed": "[CH3] (methyl radical) + [CH2]OC(=O)c1cccc(C(C)C)c1", "enthalpy_of_homolysis_kj_per_mol": 376.8}
{"bond": "C-H", "radicals_formed": "C[CH]OC(=O)c1cccc(C(C)C)c1 + [H] (hydrogen atom)", "enthalpy_of_homolysis_kj_per_mol": 408.2}
{"bond": "C-O", "radicals_formed": "CC[O] + CC(C)c1cccc([C]=O)c1", "enthalpy_of_homolysis_kj_per_mol": 420.5}
{"bond": "C-C", "radicals_formed": "CCOC(=O)c1c[c]ccc1 + C[CH]C (isopropyl radical)", "enthalpy_of_homolysis_kj_per_mol": 423.4}
{"bond": "C-H", "radicals_formed": "[CH2]C(C)c1cccc(C(=O)OCC)c1 + [H] (hydrogen atom)", "enthalpy_of_homolysis_kj_per_mol": 425.4}
{"bond": "C-H", "radicals_formed": "[CH2]COC(=O)c1cccc(C(C)C)c1 + [H] (hydrogen atom)", "enthalpy_of_homolysis_kj_per_mol": 431.0}
{"bond": "C-C", "radicals_formed": "CCO[C]=O + CC(C)c1c[c]ccc1", "enthalpy_of_homolysis_kj_per_mol": 449.6}
{"bond": "C-H", "radicals_formed": "CCOC(=O)c1cc[c]c(C(C)C)c1 + [H] (hydrogen atom)", "enthalpy_of_homolysis_kj_per_mol": 469.2}
{"bond": "C-H", "radicals_formed": "CCOC(=O)c1c[c]cc(C(C)C)c1 + [H] (hydrogen atom)", "enthalpy_of_homolysis_kj_per_mol": 471.5}
{"bond": "C-H", "radicals_formed": "CCOC(=O)c1[c]c(C(C)C)ccc1 + [H] (hydrogen atom)", "enthalpy_of_homolysis_kj_per_mol": 472.5}
{"bond": "C-H", "radicals_formed": "CCOC(=O)c1[c]ccc(C(C)C)c1 + [H] (hydrogen atom)", "enthalpy_of_homolysis_kj_per_mol": 476.6}